Reaction thermochemistry, computed (gas phase, 298.15 K, from a machine-learned potential, ±0.6 kcal/mol)

reaction: type | heat of reaction (kcal/mol) | Gibbs energy of reaction (kcal/mol) | log10 K
NCCNC(=O)C(N)F + ClCl (chlorine) → NC(Cl)CNC(=O)C(N)F + Cl (hydrogen chloride): chlorination of a saturated carbon | -35.8 | -35.3 | 25.9
NCCNC(=O)C(N)F + C (methane) → CCN (ethylamine) + CNC(=O)C(N)F: exchange of groups with methane | 4.7 | 1.7 | -1.3
NCCNC(=O)C(N)F + ClCl (chlorine) → NCCNC(=O)C(N)(F)Cl + Cl (hydrogen chloride): chlorination of a saturated carbon | -33.3 | -32.4 | 23.8
NCCNC(=O)C(N)F + O (water) → NC(F)C(=O)O + NCCN: hydrolysis of the C(=O)-N bond | 8.4 | 6.9 | -5.1
NCCNC(=O)C(N)F + C (methane) → CC(=O)NCCN + NCF: exchange of groups with methane | 1.4 | -1.5 | 1.1
C=COC(O)C=C + C=CC=C (1,3-butadiene) → C=CC(O)OC1CC=CCC1: Diels-Alder reaction with 1,3-butadiene | -39.4 | -25.1 | 18.4
C=COC(O)C=C → C=COC(=O)C=C + [H][H] (hydrogen): loss of hydrogen from the alcohol | 1.8 | -7.4 | 5.4
C=COC(O)C=C + [H][H] (hydrogen) → C=COC(O)CC: hydrogenation of the C=C bond | -32.6 | -24.0 | 17.6
C=COC(O)C=C + C=CC=C (1,3-butadiene) → C=COC(O)C1CC=CCC1: Diels-Alder reaction with 1,3-butadiene | -41.6 | -27.0 | 19.8
C=COC(O)C=C + Cl (hydrogen chloride) → C=COC(O)CCCl: addition of hydrogen chloride to the C=C bond | -16.9 | -6.3 | 4.6
C=COC(O)C=C + C (methane) → C=CC (propene) + C=COCO: exchange of groups with methane | 5.6 | 3.5 | -2.6
C=COC(O)C=C + C (methane) → C=C (ethylene) + C=COC(C)O: exchange of groups with methane | 2.6 | 1.7 | -1.2
C=COC(O)C=C + Br (hydrogen bromide) → C=COC(O)C(C)Br: addition of hydrogen bromide to the C=C bond | -21.0 | -10.0 | 7.3